## Enthalpies of homolysis, computed (isolated molecules, 298.15 K, some bonds left out, from a machine-learned potential, ±0.6 kcal/mol)

### O=C(NCBr)c1cccc(S)c1

bond: radicals formed | enthalpy of homolysis (kcal/mol)
C-H: O=C(NCBr)c1[c]c(S)ccc1 + hydrogen atom, [H] | 115.1
C-H: O=C(NCBr)c1cc[c]c(S)c1 + hydrogen atom, [H] | 113.4
C-H: O=C(NCBr)c1c[c]cc(S)c1 + hydrogen atom, [H] | 113.1
C-H: O=C(NCBr)c1[c]ccc(S)c1 + hydrogen atom, [H] | 111.4
N-H: O=C([N]CBr)c1cccc(S)c1 + hydrogen atom, [H] | 107.0
C-C: O=[C]NCBr + Sc1c[c]ccc1 | 102.4
C-N: O=[C]c1cccc(S)c1 + [NH]CBr | 96.0
C-H: O=C(N[CH]Br)c1cccc(S)c1 + hydrogen atom, [H] | 95.8
C-N: [NH]C(=O)c1cccc(S)c1 + [CH2]Br | 94.3
C-S: O=C(NCBr)c1c[c]ccc1 + sulfanyl radical, [SH] | 87.9
S-H: O=C(NCBr)c1cccc([S])c1 + hydrogen atom, [H] | 81.1
C-Br: [CH2]NC(=O)c1cccc(S)c1 + bromine atom, [Br] | 63.8

### OCCCBr

O-H: [O]CCCBr + hydrogen atom, [H] | 105.2
C-H: OCC[CH]Br + hydrogen atom, [H] | 99.5
C-H: OC[CH]CBr + hydrogen atom, [H] | 96.5
C-H: O[CH]CCBr + hydrogen atom, [H] | 95.2
C-O: hydroxyl radical, [OH] + [CH2]CCBr | 95.0
C-C: [CH2]CO + [CH2]Br | 90.8
C-C: [CH2]O + [CH2]CBr | 85.2
C-Br: [CH2]CCO + bromine atom, [Br] | 72.1

### c1ccc2nc(CCCOc3nnsn3)ncc2c1

C-H: [c]1cccc2cnc(CCCOc3nnsn3)nc12 + hydrogen atom, [H] | 115.1
C-H: [c]1ccc2nc(CCCOc3nnsn3)ncc2c1 + hydrogen atom, [H] | 113.3
C-H: [c]1cccc2nc(CCCOc3nnsn3)ncc12 + hydrogen atom, [H] | 113.2
C-O: [O]CCCc1ncc2ccccc2n1 + [c]1nnsn1 | 112.7
C-H: [c]1ccc2cnc(CCCOc3nnsn3)nc2c1 + hydrogen atom, [H] | 112.6
C-H: [c]1nc(CCCOc2nnsn2)nc2ccccc12 + hydrogen atom, [H] | 105.3
C-C: [c]1ncc2ccccc2n1 + [CH2]CCOc1nnsn1 | 104.8
C-H: [CH](COc1nnsn1)Cc1ncc2ccccc2n1 + hydrogen atom, [H] | 100.3
C-H: [CH](CCc1ncc2ccccc2n1)Oc1nnsn1 + hydrogen atom, [H] | 98.0
C-C: [CH2]Cc1ncc2ccccc2n1 + [CH2]Oc1nnsn1 | 93.3
C-H: [CH](CCOc1nnsn1)c1ncc2ccccc2n1 + hydrogen atom, [H] | 88.7
C-C: [CH2]c1ncc2ccccc2n1 + [CH2]COc1nnsn1 | 83.2

### COC(=O)c1ccc2cc(S(C)(=O)=O)oc2c1

C-H: COC(=O)c1ccc2[c]c(S(C)(=O)=O)oc2c1 + hydrogen atom, [H] | 122.0
C-H: COC(=O)c1[c]c2oc(S(C)(=O)=O)cc2cc1 + hydrogen atom, [H] | 116.5
C-H: COC(=O)c1[c]cc2cc(S(C)(=O)=O)oc2c1 + hydrogen atom, [H] | 114.5
C-H: COC(=O)c1c[c]c2cc(S(C)(=O)=O)oc2c1 + hydrogen atom, [H] | 114.2
C-C: CO[C]=O + CS(=O)(=O)c1cc2cc[c]cc2o1 | 108.0
C-H: [CH2]S(=O)(=O)c1cc2ccc(C(=O)OC)cc2o1 + hydrogen atom, [H] | 104.3
C-O: methoxy radical, C[O] + CS(=O)(=O)c1cc2ccc([C]=O)cc2o1 | 101.0
C-H: [CH2]OC(=O)c1ccc2cc(S(C)(=O)=O)oc2c1 + hydrogen atom, [H] | 99.5
C-O: methyl radical, [CH3] + CS(=O)(=O)c1cc2ccc(C([O])=O)cc2o1 | 88.4
C-S: COC(=O)c1ccc2c[c]oc2c1 + C[S](=O)=O | 85.0
C-S: COC(=O)c1ccc2cc([S](=O)=O)oc2c1 + methyl radical, [CH3] | 73.6